Calculated positions (Å) and forces (eV/Å, ±0.009), a distorted molecule. Atoms in the order of the SMILES, hydrogens last

# CC#CCNC(=O)CCF

Energy above the relaxed shape: 0.23 eV

Positions:
C1 1.45 3.28 2.29
C2 0.56 2.54 1.34
C3 -0.18 1.91 0.63
C4 -1.06 1.14 -0.24
N5 -0.47 -0.16 -0.52
C6 -1.15 -1.06 -1.28
O7 -2.27 -0.83 -1.71
C8 -0.43 -2.36 -1.57
C9 0.35 -2.95 -0.42
F10 1.47 -2.18 -0.14
H11 1.43 2.93 3.22
H12 1.14 4.36 2.23
H13 2.47 3.27 1.84
H14 -2.03 0.99 0.23
H15 -1.24 1.67 -1.17
H16 0.46 -0.36 -0.21
H17 -1.20 -3.07 -1.88
H18 0.24 -2.21 -2.41
H19 0.71 -3.95 -0.66
H20 -0.24 -2.99 0.50

Forces:
C1 0.19 2.04 -5.31
C2 0.41 0.18 0.93
C3 -0.02 0.00 -0.04
C4 0.00 0.01 -0.03
N5 -0.01 0.03 0.00
C6 0.00 -0.03 0.01
O7 0.00 0.01 -0.01
C8 0.00 0.01 -0.01
C9 0.00 -0.01 0.01
F10 0.01 0.01 0.00
H11 -0.08 -1.30 3.36
H12 0.19 -0.81 0.41
H13 -0.70 -0.13 0.68
H14 0.01 0.00 0.00
H15 -0.01 0.00 -0.01
H16 0.02 0.00 0.01
H17 -0.01 0.00 0.00
H18 0.00 0.00 0.00
H19 0.00 -0.01 -0.01
H20 0.00 0.00 0.00